Calculated deprotonation enthalpy by substituent (isolated molecules, 298.15 K, machine-learned potential, ±0.5 kcal/mol):

substituent	molecule	product	deprotonation enthalpy (kcal/mol)
methylsulfonyl	CS(=O)(=O)c1ccc2nc(Br)[nH]c2c1	CS(=O)(=O)c1ccc2nc(Br)[n-]c2c1	319.7
carboxy	O=C(O)c1ccc2nc(Br)[nH]c2c1	O=C(O)c1ccc2nc(Br)[n-]c2c1	323.8
chloro	Clc1ccc2nc(Br)[nH]c2c1	Clc1ccc2nc(Br)[n-]c2c1	326.0
fluoro	Fc1ccc2nc(Br)[nH]c2c1	Fc1ccc2nc(Br)[n-]c2c1	327.9
tert-butyl	CC(C)(C)c1ccc2nc(Br)[nH]c2c1	CC(C)(C)c1ccc2nc(Br)[n-]c2c1	331.7
isopropyl	CC(C)c1ccc2nc(Br)[nH]c2c1	CC(C)c1ccc2nc(Br)[n-]c2c1	331.7
methoxy	COc1ccc2nc(Br)[nH]c2c1	COc1ccc2nc(Br)[n-]c2c1	331.8
ethyl	CCc1ccc2nc(Br)[nH]c2c1	CCc1ccc2nc(Br)[n-]c2c1	331.9